Reaction thermochemistry, computed (gas phase, 298.15 K, machine-learned potential, ±0.04 eV)

reaction	reaction enthalpy (eV)
Nc1cc2ccc([N+](=O)[O-])c(Cl)c2o1 + Cl = Nc1cc2ccc([N+](=O)[O-])cc2o1 + ClCl	0.892
C=Cc1ccc2c(Cl)cc(CC)nc2c1 + Cl = C=Cc1ccc2ccc(CC)nc2c1 + ClCl	1.283
CN=COC(F)(F)F + COc1ccc(C)cc1 = COc1ccc(CN=COC(F)(F)F)cc1 + C	-0.150
COc1cc(NC(=O)CCO)ccc1Cl + Cl = COc1cccc(NC(=O)CCO)c1 + ClCl	1.188
CC(C)c1c[nH]c(NC(=O)CCl)n1 + Cl = CC(=O)Nc1nc(C(C)C)c[nH]1 + ClCl	1.122
COc1ccc(CCCl)cc1Cl + Cl = COc1ccc(CCCl)cc1 + ClCl	1.196